# Computed isomers (gas phase, 298.15 K, ±1.5 kJ/mol)

## C16H29N5O2

isomer: ΔH relative to the lowest isomer listed (kJ/mol)
CO[C@@]1(C#N)CCCCC[C@H]1N(CN)C(=O)N[C@@H]1CCCNC1: 0.0
CO[C@@]1(C#N)CCCCC[C@@H]1N(CN)C(=O)N[C@@H]1CCCNC1: 10.6
CO[C@@]1(C#N)CCCCC[C@@H]1N(CN)C(=O)N[C@H]1CCCNC1: 10.7
CO[C@@]1(C#N)CCCCC[C@H]1N(CN)C(=O)N[C@H]1CCCNC1: 30.8

## C7H11NO

Cn1cccc1CCO: 0.0
CC(C)Oc1ccc[nH]1: 1.2
CC(C)c1occc1N: 8.3
CCOc1c[nH]c(C)c1: 12.0